# Computed electron affinities of radicals (gas phase, 298.15 K, machine-learned potential, ±0.5 kcal/mol)

| radical | anion | electron affinity (kcal/mol) |
| --- | --- | --- |
| [C]#CCC(=O)NCCN | [C-]#CCC(=O)NCCN | 81.1 |
| C#C[CH]C(=O)NCCN | C#C[CH-]C(=O)NCCN | 45.1 |
| C#CCC(=O)[N]CCN | C#CCC(=O)[N-]CCN | 69.0 |
| C#CCC(=O)NCC[NH] | C#CCC(=O)NCC[NH-] | 32.9 |
| [C]#CCC(=O)NCCl | [C-]#CCC(=O)NCCl | 84.9 |
| C#C[CH]C(=O)NCCl | C#C[CH-]C(=O)NCCl | 54.1 |
| C#CCC(=O)[N]CCl | C#CCC(=O)[N-]CCl | 79.5 |